**Heats of reaction, computed (isolated molecules, 298.15 K, from a machine-learned potential, ±3 kJ/mol)**

| reaction | heat of reaction (kJ/mol) | ΔG (kJ/mol) |
| --- | --- | --- |
| CSc1cc(C#N)on1 + chlorine (ClCl) -> N#Cc1cc(SCCl)no1 + hydrogen chloride (Cl) | -101 | -97 |
| CSc1cc(C#N)on1 + hydrogen peroxide (OO) -> CS(=O)c1cc(C#N)on1 + water (O) | -187 | -182 |
| CSc1cc(C#N)on1 + nitric acid (O[N+](=O)[O-]) -> CSc1noc(C#N)c1[N+](=O)[O-] + water (O) | -82 | -76 |
| CSc1cc(C#N)on1 + chlorine (ClCl) -> CSc1noc(C#N)c1Cl + hydrogen chloride (Cl) | -100 | -98 |
| CSc1cc(O)no1 + nitric acid (O[N+](=O)[O-]) -> CSc1onc(O)c1[N+](=O)[O-] + water (O) | -117 | -109 |
| CSc1cc(O)no1 + chlorine (ClCl) -> Oc1cc(SCCl)on1 + hydrogen chloride (Cl) | -107 | -104 |
| CSc1cc(O)no1 + hydrogen peroxide (OO) -> CS(=O)c1cc(O)no1 + water (O) | -192 | -186 |
| CSc1cc(O)no1 + chlorine (ClCl) -> CSc1onc(O)c1Cl + hydrogen chloride (Cl) | -101 | -99 |
| Cc1cc(C(C)C)no1 + nitric acid (O[N+](=O)[O-]) -> Cc1onc(C(C)C)c1[N+](=O)[O-] + water (O) | -111 | -103 |
| Cc1cc(C(C)C)no1 + chlorine (ClCl) -> CC(C)c1cc(CCl)on1 + hydrogen chloride (Cl) | -101 | -99 |
| Cc1cc(C(C)C)no1 + methane (C) -> ethane (CC) + CCc1cc(C)on1 | 18 | 13 |
| Cc1cc(C(C)C)no1 + chlorine (ClCl) -> Cc1cc(C(C)CCl)no1 + hydrogen chloride (Cl) | -118 | -115 |
| Cc1cc(C(C)C)on1 + chlorine (ClCl) -> Cc1cc(C(C)CCl)on1 + hydrogen chloride (Cl) | -117 | -115 |
| Cc1cc(C(C)C)on1 + chlorine (ClCl) -> Cc1noc(C(C)C)c1Cl + hydrogen chloride (Cl) | -111 | -109 |
| Cc1cc(C(C)C)on1 + methane (C) -> propane (CCC) + Cc1cc(C)on1 | 15 | 7 |
| Cc1cc(C2CC2)no1 + nitric acid (O[N+](=O)[O-]) -> Cc1onc(C2CC2)c1[N+](=O)[O-] + water (O) | -111 | -105 |
| Cc1cc(C2CC2)no1 + hydrogen ([H][H]) -> Cc1cc(C(C)C)no1 | -157 | -124 |
| Cc1cc(C2CC2)no1 + chlorine (ClCl) -> ClCc1cc(C2CC2)no1 + hydrogen chloride (Cl) | -103 | -100 |
| Cc1cc(C2CC2)no1 + hydrogen ([H][H]) -> CCCc1cc(C)on1 | -151 | -120 |
| Cc1cc(C2CC2)on1 + hydrogen ([H][H]) -> CCCc1cc(C)no1 | -153 | -121 |
| Cc1cc(C2CC2)on1 + chlorine (ClCl) -> Cc1noc(C2CC2)c1Cl + hydrogen chloride (Cl) | -107 | -105 |
| Cc1cc(C2CC2)on1 + chlorine (ClCl) -> Cc1cc(C2CC2Cl)on1 + hydrogen chloride (Cl) | -119 | -117 |
| Cc1cc(C2CC2)on1 + hydrogen ([H][H]) -> Cc1cc(C(C)C)on1 | -157 | -124 |
| Cc1cc(O)no1 + nitric acid (O[N+](=O)[O-]) -> Cc1onc(O)c1[N+](=O)[O-] + water (O) | -111 | -105 |
| Cc1cc(O)no1 + chlorine (ClCl) -> Oc1cc(CCl)on1 + hydrogen chloride (Cl) | -97 | -95 |
| Cc1cc(O)no1 + chlorine (ClCl) -> Cc1onc(O)c1Cl + hydrogen chloride (Cl) | -102 | -101 |